Computed deprotonation enthalpies (isolated molecules, 298.15 K, from a machine-learned potential, ±0.02 eV):

CC#CC(Cl)CCO

| ion formed | atom | deprotonation enthalpy (eV) |
| --- | --- | --- |
| CC#CC(Cl)CC[O-] | O | 15.975 |

CC#CC(Cl)CO

| ion formed | atom | deprotonation enthalpy (eV) |
| --- | --- | --- |
| CC#CC(Cl)C[O-] | O | 15.905 |

CC(=O)CCC(C)Cl

| ion formed | atom | deprotonation enthalpy (eV) |
| --- | --- | --- |
| CC(=O)[CH-]CC(C)Cl | C | 15.568 |
| [CH2-]C(=O)CCC(C)Cl | C | 15.691 |

CC(C)(C)C(Cl)CO

| ion formed | atom | deprotonation enthalpy (eV) |
| --- | --- | --- |
| CC(C)(C)C(Cl)C[O-] | O | 15.865 |